Bonds broken and formed (calculated, isolated molecules, 298.15 K, bond dissociation enthalpies in kcal/mol, machine-learned potential, ±0.5 kcal/mol)

CSc1ccon1 + ClCl -> CSc1cc(Cl)on1 + Cl
Broken: C-H in CSc1ccon1 118.3, Cl-Cl in ClCl 57.8
Formed: C-Cl in CSc1cc(Cl)on1 99.2, H-Cl in Cl 103.0
ΔH = 176.1 - 202.2 = -26.1 kcal/mol